Conformers (computed, gas phase, atoms numbered as in the SMILES, hydrogens last, ±0.1 kcal/mol)

O=C1OC[C@@H](S)[C@H]1C(F)(F)F:

conformer: shape, relative energy (kcal/mol)
- 1: C4-C5-S6-H15 62°; C5-C7-C8-F9 -72°, 0.00
- 2: C4-C5-S6-H15 175°; C5-C7-C8-F9 75°, 0.70
- 3: C4-C5-S6-H15 -68°; C5-C7-C8-F9 53°, 1.07

O=C1OC[C@@H](S)[C@H]1CCl:

- 1: C4-C5-S6-H13 46°; C5-C7-C8-Cl9 -65°, 0.00
- 2: C4-C5-S6-H13 58°; C5-C7-C8-Cl9 60°, 0.20
- 3: C4-C5-S6-H13 -63°; C5-C7-C8-Cl9 -67°, 1.42
- 4: C4-C5-S6-H13 -135°; C5-C7-C8-Cl9 59°, 1.77
- 5: C4-C5-S6-H13 52°; C5-C7-C8-Cl9 -159°, 2.94

O=C1OC[C@@H](S)[C@H]1Cc1ccccc1:

- 1: C4-C5-S6-H18 52°; C5-C7-C8-C9 -66°; C7-C8-C9-C10 -74°, 0.00
- 2: C4-C5-S6-H18 -177°; C5-C7-C8-C9 -60°; C7-C8-C9-C10 124°, 0.62
- 3: C4-C5-S6-H18 -132°; C5-C7-C8-C9 58°; C7-C8-C9-C10 -106°, 1.27
- 4: C4-C5-S6-H18 54°; C5-C7-C8-C9 -152°; C7-C8-C9-C10 -87°, 1.98
- 5: C4-C5-S6-H18 175°; C5-C7-C8-C9 -153°; C7-C8-C9-C10 93°, 2.67

O=C1OC[C@@H](S)[C@@H]1c1cccs1:

- 1: C4-C5-S6-H16 -173°; C5-C7-C8-C9 -96°, 0.00
- 2: C4-C5-S6-H16 -71°; C5-C7-C8-C9 116°, 0.99
- 3: C4-C5-S6-H16 55°; C5-C7-C8-C9 118°, 1.62
- 4: C4-C5-S6-H16 -61°; C5-C7-C8-C9 121°, 2.35

O=C1OC[C@@H]([N+](=O)[O-])[C@@H]1CCO:

- 1: C4-C5-N6-O7 94°; C5-C9-C10-C11 66°; C9-C10-C11-O12 -67°; C10-C11-O12-H21 173°, 0.00
- 2: C4-C5-N6-O7 -129°; C5-C9-C10-C11 -44°; C9-C10-C11-O12 -44°; C10-C11-O12-H21 -58°, 0.40
- 3: C4-C5-N6-O7 62°; C5-C9-C10-C11 -71°; C9-C10-C11-O12 58°; C10-C11-O12-H21 180°, 1.18
- 4: C4-C5-N6-O7 -47°; C5-C9-C10-C11 -75°; C9-C10-C11-O12 55°; C10-C11-O12-H21 -175°, 1.19
- 5: C4-C5-N6-O7 61°; C5-C9-C10-C11 175°; C9-C10-C11-O12 84°; C10-C11-O12-H21 -59°; hydrogen bond O12-H···O1 1.90 Å, 1.53

O=C1OC[C@@H]([N+](=O)[O-])[C@@H]1c1ccc(Cl)cc1:

- 1: C4-C5-N6-O7 -109°; C5-C9-C10-C11 95°, 0.00
- 2: C4-C5-N6-O7 63°; C5-C9-C10-C11 -172°, 0.55
- 3: C4-C5-N6-O7 87°; C5-C9-C10-C11 81°, 0.67